Conformers (computed, gas phase, atoms numbered as in the SMILES, hydrogens last, ±0.1 kcal/mol):

**C=C[C@H](O/C=C\Cl)c1ccc(C#N)cc1**

| conformer | shape | ΔE (kcal/mol) |
| --- | --- | --- |
| 1 | C1-C2-C3-O4 -123°; C2-C3-O4-C5 67°; C3-O4-C5-C6 177°; C2-C3-C8-C9 -64° | 0.00 |
| 2 | C1-C2-C3-O4 131°; C2-C3-O4-C5 167°; C3-O4-C5-C6 153°; C2-C3-C8-C9 -92° | 0.09 |
| 3 | C1-C2-C3-O4 1°; C2-C3-O4-C5 171°; C3-O4-C5-C6 157°; C2-C3-C8-C9 -100° | 0.11 |
| 4 | C1-C2-C3-O4 128°; C2-C3-O4-C5 74°; C3-O4-C5-C6 -162°; C2-C3-C8-C9 -92° | 1.55 |
| 5 | C1-C2-C3-O4 -114°; C2-C3-O4-C5 -66°; C3-O4-C5-C6 177°; C2-C3-C8-C9 157° | 2.04 |

**C=C[C@H](O/C=C/Cl)c1cccs1**

| conformer | shape | ΔE (kcal/mol) |
| --- | --- | --- |
| 1 | C1-C2-C3-O4 134°; C2-C3-O4-C5 163°; C3-O4-C5-C6 4°; C2-C3-C8-C9 -100° | 0.00 |
| 2 | C1-C2-C3-O4 -1°; C2-C3-O4-C5 166°; C3-O4-C5-C6 3°; C2-C3-C8-C9 -102° | 0.30 |
| 3 | C1-C2-C3-O4 0°; C2-C3-O4-C5 172°; C3-O4-C5-C6 149°; C2-C3-C8-C9 -124° | 0.78 |
| 4 | C1-C2-C3-O4 2°; C2-C3-O4-C5 173°; C3-O4-C5-C6 -170°; C2-C3-C8-C9 -123° | 0.95 |
| 5 | C1-C2-C3-O4 -132°; C2-C3-O4-C5 76°; C3-O4-C5-C6 -2°; C2-C3-C8-C9 -115° | 1.19 |

**C=C[C@H](O/C=C\Cl)c1cccs1**

| conformer | shape | ΔE (kcal/mol) |
| --- | --- | --- |
| 1 | C1-C2-C3-O4 0°; C2-C3-O4-C5 175°; C3-O4-C5-C6 -170°; C2-C3-C8-C9 -120° | 0.00 |
| 2 | C1-C2-C3-O4 128°; C2-C3-O4-C5 167°; C3-O4-C5-C6 162°; C2-C3-C8-C9 86° | 0.66 |
| 3 | C1-C2-C3-O4 8°; C2-C3-O4-C5 78°; C3-O4-C5-C6 -162°; C2-C3-C8-C9 -135° | 0.73 |
| 4 | C1-C2-C3-O4 -125°; C2-C3-O4-C5 169°; C3-O4-C5-C6 164°; C2-C3-C8-C9 95° | 0.79 |
| 5 | C1-C2-C3-O4 -122°; C2-C3-O4-C5 65°; C3-O4-C5-C6 -180°; C2-C3-C8-C9 -102° | 0.99 |